Calculated geometry (gas phase, Å, at the energy minimum)

**N#Cc1cc(C(=O)Nc2nnno2)cn1CSC=O, C9H6N6O3S**

Rotational constants (GHz): 0.758, 0.147, 0.128

25
N#Cc1cc(C(=O)Nc2nnno2)cn1CSC=O C9H6N6O3S
C 0.6643 -2.7040 -1.7705
H -0.4587 2.8108 0.3278
C 0.6268 -0.9367 -0.0121
C 0.2535 0.3925 0.0604
C -0.1817 0.7839 -1.2321
O 0.2604 3.1383 3.4238
C -0.3454 -0.4952 -3.4169
S -0.8455 -3.6994 -1.8321
N -0.4397 5.1835 3.2589
N 0.0317 4.4055 4.1060
H 0.9875 -1.5958 0.7577
C -0.1423 3.3985 2.2040
C -0.0536 -0.3206 -2.0420
C -0.8389 -4.2564 -0.1547
O -0.0041 -3.9751 0.6644
H -0.5379 1.7426 -1.5689
H -1.6987 -4.9055 0.0563
N -0.5724 -0.6819 -4.5385
C 0.3439 1.1563 1.3129
N -0.1080 2.4731 1.2075
O 0.7675 0.6985 2.3453
H 1.3688 -3.2024 -1.1111
N -0.5805 4.6171 2.0237
H 1.0536 -2.6658 -2.7842
N 0.4493 -1.3618 -1.2857

**NC(=O)C=C(C1CC1)C1CC1, C9H13NO**

Rotational constants (GHz): 1.423, 0.836, 0.575

24
NC(=O)C=C(C1CC1)C1CC1 C9H13NO
N 1.5562 3.1913 1.2068
H 1.7648 -1.2087 1.8225
H 2.4534 2.7793 1.3746
O -0.4445 3.0407 0.1860
H -0.5292 -1.0056 -2.5813
C -1.0690 0.4099 -0.9323
C -1.2537 -0.2663 -2.2762
H -0.6824 -1.6497 1.8580
H -1.6294 0.3555 -3.0739
H 1.4902 4.1915 1.1615
C 0.1077 0.0877 -0.0970
C -2.1668 -0.6066 -1.1441
H 0.5516 -1.8643 -0.9465
C 0.4843 -1.3499 0.0028
C 0.8232 1.0223 0.5580
H 2.0434 -2.6922 0.8112
H -2.0473 -1.5736 -0.6811
C -0.0961 -2.1813 1.1234
H -1.3765 1.4401 -0.8860
H -0.4336 -3.1811 0.8954
H -3.1770 -0.2286 -1.1689
H 1.6992 0.6997 1.1053
C 1.3756 -1.8890 1.0815
C 0.5562 2.4791 0.6005

**C[SiH2]C(F)(F)F, C2H5F3Si**

Rotational constants (GHz): 4.291, 1.973, 1.830

11
C[SiH2]C(F)(F)F C2H5F3Si
F 0.5309 -0.1131 2.1166
H -0.5029 1.7610 -0.8680
Si 0.0867 -0.5997 -0.5325
C -0.4284 -0.6261 1.3191
H 1.1910 1.5914 -0.3967
H 0.6951 1.2340 -2.0529
H -1.0336 -1.2064 -1.2690
F -0.6845 -1.8656 1.7739
H 1.2884 -1.4440 -0.6263
F -1.5398 0.1045 1.5433
C 0.3972 1.1640 -1.0076

**CC(=O)N[C@@]1(C)CCc2onnc2C1, C9H13N3O2**

Rotational constants (GHz): 1.225, 0.495, 0.453

27
CC(=O)N[C@@]1(C)CCc2onnc2C1 C9H13N3O2
N -0.5840 2.0534 -3.4501
H -2.3322 -2.8196 -0.0076
C 1.5522 -0.2619 -0.1482
C 0.4024 0.5917 -2.1152
C 0.9409 0.6222 2.1233
H 0.4058 -1.4509 -1.5587
H 0.9839 2.4999 0.2942
H 1.0777 -0.3479 2.5943
C 0.1596 1.8216 0.0680
C -0.0111 1.6639 -1.4015
H -2.5087 -2.8147 1.7422
O 0.0202 -2.2882 1.4126
H 0.2089 1.1940 2.6938
O 0.0798 0.7657 -3.3921
H 2.4101 0.4129 -0.1984
N -0.6122 2.5256 -2.2890
H -1.6133 0.1654 0.3355
C 0.4667 0.4472 0.6863
C -2.3072 -2.1877 0.8788
N -0.7883 -0.3110 0.6542
H -3.0794 -1.4266 0.7895
H 1.9389 -0.8789 -2.1954
H 1.8616 -1.1678 0.3657
C -0.9175 -1.6134 1.0200
H -0.7352 2.2469 0.5273
H 1.8890 1.1600 2.1400
C 1.0915 -0.6016 -1.5694

**C=Cc1nsc(N(C)C)n1, C6H9N3S**

Rotational constants (GHz): 2.064, 0.860, 0.613

19
C=Cc1nsc(N(C)C)n1 C6H9N3S
C 0.8337 0.1850 2.7989
H -1.2857 -0.2950 -4.4886
C 0.0990 -1.2008 -1.4711
H -1.1667 1.7597 0.5884
H -1.3217 0.6182 -2.8724
C -1.0098 -0.2422 -3.4462
H 0.8631 -0.8799 3.0259
N -0.2351 -0.1500 -0.6589
C -0.4187 1.7706 1.3734
N 0.7910 -2.2117 -0.9892
H 0.3687 0.6949 3.6390
C -0.3000 -1.2179 -2.8758
H 0.4037 2.4218 1.0643
H 0.0198 -2.0871 -3.4329
N 0.0370 0.4143 1.6145
H 1.8588 0.5502 2.6856
H -0.8553 2.1581 2.2910
C 0.2263 -0.3896 0.5443
S 1.0918 -1.8985 0.6099

**CC[P@@H]C(=O)OC, C4H9O2P**

Rotational constants (GHz): 3.972, 1.296, 1.149

16
CC[P@@H]C(=O)OC C4H9O2P
C -0.0799 0.8735 -0.4458
C -0.4357 -1.9748 1.0435
H -2.2087 -0.9364 0.3578
H -0.0012 -1.1041 1.5314
H -0.9441 -2.5667 1.8042
H 0.5680 -1.1985 -1.5325
H 2.3788 2.8990 -0.8867
C 1.4908 2.6026 -0.3415
H 0.3739 -2.5776 0.6329
P -0.6901 -0.5684 -1.4306
H 1.7253 2.4072 0.7010
O -0.6513 1.3400 0.5078
H 0.7273 3.3737 -0.3973
C -1.4055 -1.5516 -0.0509
O 1.0321 1.4025 -0.9820
H -1.8796 -2.4202 -0.5113